## Bond dissociation enthalpies (computed, isolated molecules, 298.15 K, ±0.4 kcal/mol)

### CC(S)CCN

bond: radicals formed; bond dissociation enthalpy (kcal/mol)
- C-C: methyl radical, [CH3] + NCC[CH]S; 83.5
- C-S: C[CH]CCN + sulfanyl radical, [SH]; 74.3
- C-C: C[CH]S + [CH2]CN; 84.0
- C-C: [CH2]C(C)S + [CH2]N; 81.6
- C-N: [CH2]CC(C)S + amino radical, [NH2]; 85.9
- C-H: [CH2]C(S)CCN + hydrogen atom, [H]; 101.0
- C-H: C[C](S)CCN + hydrogen atom, [H]; 92.8
- S-H: CC([S])CCN + hydrogen atom, [H]; 87.4
- C-H: CC(S)[CH]CN + hydrogen atom, [H]; 98.5
- C-H: CC(S)C[CH]N + hydrogen atom, [H]; 92.3
- N-H: CC(S)CC[NH] + hydrogen atom, [H]; 99.1

### CC(S)CF

- C-C: methyl radical, [CH3] + FC[CH]S; 84.5
- C-S: C[CH]CF + sulfanyl radical, [SH]; 74.7
- C-C: C[CH]S + [CH2]F; 86.2
- C-F: [CH2]C(C)S + fluorine atom, [F]; 112.3
- C-H: [CH2]C(S)CF + hydrogen atom, [H]; 101.4
- C-H: C[C](S)CF + hydrogen atom, [H]; 93.5
- S-H: CC([S])CF + hydrogen atom, [H]; 88.0
- C-H: CC(S)[CH]F + hydrogen atom, [H]; 99.9

### CC(S)CN(C)C

- C-C: methyl radical, [CH3] + CN(C)C[CH]S; 82.4
- C-S: C[CH]CN(C)C + sulfanyl radical, [SH]; 74.9
- C-C: C[CH]S + [CH2]N(C)C; 76.3
- C-N: [CH2]C(C)S + C[N]C; 79.6
- C-N: C[N]CC(C)S + methyl radical, [CH3]; 78.1
- C-H: [CH2]C(S)CN(C)C + hydrogen atom, [H]; 101.8
- C-H: C[C](S)CN(C)C + hydrogen atom, [H]; 91.2
- S-H: CC([S])CN(C)C + hydrogen atom, [H]; 88.3
- C-H: CC(S)[CH]N(C)C + hydrogen atom, [H]; 91.5
- C-H: [CH2]N(C)CC(C)S + hydrogen atom, [H]; 92.9